Calculated conformers (gas phase, atoms numbered as in the SMILES, hydrogens last, ±0.4 kJ/mol)

C[C@H](CCOCO)c1nncn1CCCn1cccc1:

{"conformer": "1", "shape": "C1-C2-C3-C4 -59°; C2-C3-C4-O5 -68°; C3-C4-O5-C6 143°; C4-O5-C6-O7 -60°; O5-C6-O7-H31 -57°; hydrogen bond O7-H···N9 1.92 Å", "energy_above_the_lowest_kj_per_mol": 0.0}
{"conformer": "2", "shape": "C1-C2-C3-C4 63°; C2-C3-C4-O5 57°; C3-C4-O5-C6 71°; C4-O5-C6-O7 -87°; O5-C6-O7-H31 -87°", "energy_above_the_lowest_kj_per_mol": 3.7}
{"conformer": "3", "shape": "C1-C2-C3-C4 177°; C2-C3-C4-O5 -60°; C3-C4-O5-C6 177°; C4-O5-C6-O7 -177°; O5-C6-O7-H31 -66°", "energy_above_the_lowest_kj_per_mol": 12.1}
{"conformer": "4", "shape": "C1-C2-C3-C4 -35°; C2-C3-C4-O5 -54°; C3-C4-O5-C6 -81°; C4-O5-C6-O7 77°; O5-C6-O7-H31 66°", "energy_above_the_lowest_kj_per_mol": 19.8}
{"conformer": "5", "shape": "C1-C2-C3-C4 -79°; C2-C3-C4-O5 -80°; C3-C4-O5-C6 156°; C4-O5-C6-O7 66°; O5-C6-O7-H31 65°", "energy_above_the_lowest_kj_per_mol": 23.0}

COC(=O)C[C@H](C)CC(=O)O:

{"conformer": "1", "shape": "C1-O2-C3-O4 0°; O2-C3-C5-C6 -176°; C3-C5-C6-C7 -170°; C5-C6-C8-C9 -169°; C6-C8-C9-O10 12°", "energy_above_the_lowest_kj_per_mol": 0.0}
{"conformer": "2", "shape": "C1-O2-C3-O4 0°; O2-C3-C5-C6 -109°; C3-C5-C6-C7 64°; C5-C6-C8-C9 -55°; C6-C8-C9-O10 -89°; hydrogen bond O11-H···O4 1.83 Å", "energy_above_the_lowest_kj_per_mol": 0.4}
{"conformer": "3", "shape": "C1-O2-C3-O4 1°; O2-C3-C5-C6 -165°; C3-C5-C6-C7 61°; C5-C6-C8-C9 -66°; C6-C8-C9-O10 -4°", "energy_above_the_lowest_kj_per_mol": 0.4}
{"conformer": "4", "shape": "C1-O2-C3-O4 -1°; O2-C3-C5-C6 -170°; C3-C5-C6-C7 -172°; C5-C6-C8-C9 64°; C6-C8-C9-O10 -72°", "energy_above_the_lowest_kj_per_mol": 1.5}
{"conformer": "5", "shape": "C1-O2-C3-O4 1°; O2-C3-C5-C6 93°; C3-C5-C6-C7 69°; C5-C6-C8-C9 -60°; C6-C8-C9-O10 -19°", "energy_above_the_lowest_kj_per_mol": 1.9}

O=S(=O)(Nc1ccnc(F)n1)[C@H]1CCCC[C@H]2CCC[C@H]21:

{"conformer": "1", "shape": "O1-S2-N4-C5 -52°; S2-N4-C5-C6 21°; O1-S2-C12-C13 180°", "energy_above_the_lowest_kj_per_mol": 0.0}
{"conformer": "2", "shape": "O1-S2-N4-C5 -176°; S2-N4-C5-C6 -29°; O1-S2-C12-C13 -66°", "energy_above_the_lowest_kj_per_mol": 2.0}
{"conformer": "3", "shape": "O1-S2-N4-C5 -52°; S2-N4-C5-C6 23°; O1-S2-C12-C13 179°", "energy_above_the_lowest_kj_per_mol": 3.7}
{"conformer": "4", "shape": "O1-S2-N4-C5 -175°; S2-N4-C5-C6 -31°; O1-S2-C12-C13 -66°", "energy_above_the_lowest_kj_per_mol": 7.0}
{"conformer": "5", "shape": "O1-S2-N4-C5 -37°; S2-N4-C5-C6 151°; O1-S2-C12-C13 -178°", "energy_above_the_lowest_kj_per_mol": 11.7}